## Enthalpies of homolysis (calculated, gas phase, 298.15 K, some bonds left out, from a machine-learned potential, ±0.5 kcal/mol)

### CC(=S)OCS(C)=O

bond: radicals formed, enthalpy of homolysis (kcal/mol)
- C-C: [CH3] + CS(=O)CO[C]=S, 91.8
- C-O: CC([O])=S + [CH2]S(C)=O, 60.0
- C-S: [CH2]OC(C)=S + C[S]=O, 49.5
- C-S: CC(=S)OC[S]=O + [CH3], 54.1
- C-H: [CH2]C(=S)OCS(C)=O + [H], 91.2
- C-H: CC(=S)O[CH]S(C)=O + [H], 98.3
- C-H: [CH2]S(=O)COC(C)=S + [H], 102.1

### CCC1C=C1P(C)C

- C-C: [CH3] + [CH2]C1C=C1P(C)C, 84.9
- C-C: [CH2]C + CP(C)C1=C[CH]1, 89.1
- C-P: CCC1[C]=C1 + C[P]C, 86.0
- C-P: CCC1C=C1[P]C + [CH3], 69.6
- C-H: [CH2]CC1C=C1P(C)C + [H], 101.6
- C-H: C[CH]C1C=C1P(C)C + [H], 94.6
- C-H: CC[C]1C=C1P(C)C + [H], 98.3
- C-H: CCC1[C]=C1P(C)C + [H], 106.8
- C-H: [CH2]P(C)C1=CC1CC + [H], 98.2

### C#Cc1ccc(C=O)s1

- C-C: [C]#C + O=Cc1cc[c]s1, 143.5
- C-C: C#Cc1cc[c]s1 + [CH]=O, 103.9
- C-H: [C]#Cc1ccc(C=O)s1 + [H], 129.1
- C-H: C#Cc1[c]cc(C=O)s1 + [H], 116.9
- C-H: C#Cc1c[c]c(C=O)s1 + [H], 116.2
- C-H: C#Cc1ccc([C]=O)s1 + [H], 90.5

### CS(=O)(=O)COO

- C-S: [CH3] + O=[S](=O)COO, 71.6
- C-O: [CH2]S(C)(=O)=O + [O]O, 71.7
- O-O: CS(=O)(=O)C[O] + [OH], 47.3
- C-H: [CH2]S(=O)(=O)COO + [H], 105.4
- O-H: CS(=O)(=O)CO[O] + [H], 91.4

### C=Cc1coc(SC)n1

- C-C: [CH]=C + CSc1n[c]co1, 124.6
- C-S: C=Cc1co[c]n1 + C[S], 94.1
- C-S: C=Cc1coc([S])n1 + [CH3], 68.5
- C-H: [CH]=Cc1coc(SC)n1 + [H], 112.9
- C-H: C=[C]c1coc(SC)n1 + [H], 110.3
- C-H: C=Cc1[c]oc(SC)n1 + [H], 121.6
- C-H: [CH2]Sc1nc(C=C)co1 + [H], 96.1

### CC(=CN)C1CC1

- C-C: [CH3] + NC=[C]C1CC1, 99.0
- C-N: [CH]=C(C)C1CC1 + [NH2], 101.7
- C-C: C[C]=CN + [CH]1CC1, 109.4
- C-H: [CH2]C(=CN)C1CC1 + [H], 84.8
- C-H: CC(=[C]N)C1CC1 + [H], 106.7
- N-H: CC(=C[NH])C1CC1 + [H], 83.9
- C-H: CC(=CN)[C]1CC1 + [H], 92.7
- C-H: CC(=CN)C1[CH]C1 + [H], 108.7

### C=CC=CC(=O)C(C)=O

- C-C: [CH]=C + [CH]=CC(=O)C(C)=O, 117.6
- C-C: [CH]=CC=C + CC(=O)[C]=O, 98.0
- C-C: C=CC=C[C]=O + C[C]=O, 73.4
- C-C: C=CC=CC(=O)[C]=O + [CH3], 84.4
- C-H: [CH]=CC=CC(=O)C(C)=O + [H], 112.2
- C-H: C=[C]C=CC(=O)C(C)=O + [H], 96.3
- C-H: C=C[C]=CC(=O)C(C)=O + [H], 103.7
- C-H: C=CC=[C]C(=O)C(C)=O + [H], 112.7
- C-H: [CH2]C(=O)C(=O)C=CC=C + [H], 95.2

### CCOCC(C)C

- C-C: [CH3] + [CH2]OCC(C)C, 87.2
- C-O: [CH2]C + CC(C)C[O], 85.7
- C-O: CC[O] + [CH2]C(C)C, 86.5
- C-C: [CH2]OCC + C[CH]C, 85.3
- C-C: C[CH]COCC + [CH3], 89.7
- C-H: [CH2]COCC(C)C + [H], 102.5
- C-H: C[CH]OCC(C)C + [H], 95.0
- C-H: CCO[CH]C(C)C + [H], 95.4
- C-H: CCOC[C](C)C + [H], 97.9
- C-H: [CH2]C(C)COCC + [H], 101.7